Calculated deprotonation enthalpies (gas phase, 298.15 K, ±0.02 eV)

**OCc1c[nH]c2cc(S)ccc12**

| ion formed | atom | deprotonation enthalpy (eV) |
| --- | --- | --- |
| OCc1c[nH]c2cc([S-])ccc12 | S | 14.691 |
| OCc1c[n-]c2cc(S)ccc12 | N | 14.723 |
| [O-]Cc1c[nH]c2cc(S)ccc12 | O | 16.031 |

**OCc1ccc2c(C(F)(F)F)c[nH]c2c1**

| ion formed | atom | deprotonation enthalpy (eV) |
| --- | --- | --- |
| OCc1ccc2c(C(F)(F)F)c[n-]c2c1 | N | 14.466 |
| [O-]Cc1ccc2c(C(F)(F)F)c[nH]c2c1 | O | 15.786 |

**OCc1ccc2c(CO)c[nH]c2c1**

| ion formed | atom | deprotonation enthalpy (eV) |
| --- | --- | --- |
| OCc1ccc2c(CO)c[n-]c2c1 | N | 14.733 |
| [O-]Cc1ccc2c(CO)c[nH]c2c1 | O | 15.901 |

**OCc1ccc2c(Cc3ccccc3)c[nH]c2c1**

| ion formed | atom | deprotonation enthalpy (eV) |
| --- | --- | --- |
| OCc1ccc2c(Cc3ccccc3)c[n-]c2c1 | N | 14.874 |
| [O-]Cc1ccc2c(Cc3ccccc3)c[nH]c2c1 | O | 15.994 |

**OCc1ccc2c(O)c[nH]c2c1**

| ion formed | atom | deprotonation enthalpy (eV) |
| --- | --- | --- |
| [O-]c1c[nH]c2cc(CO)ccc12 | O | 15.135 |
| [O-]Cc1ccc2c(O)c[nH]c2c1 | O | 15.940 |

**OCc1ccc2c(S)c[nH]c2c1**

| ion formed | atom | deprotonation enthalpy (eV) |
| --- | --- | --- |
| OCc1ccc2c(S)c[n-]c2c1 | N | 14.669 |
| OCc1ccc2c([S-])c[nH]c2c1 | S | 14.774 |
| [O-]Cc1ccc2c(S)c[nH]c2c1 | O | 15.899 |